Isomers, computed (gas phase, 298.15 K)

**C9H20N2 (±0.2 kcal/mol)**

isomer                     enthalpy above the lowest of these (kcal/mol)
CC[C@@H]1CNCC[C@H]1N(C)C   0.0
CC[C@@H]1CNCC[C@@H]1N(C)C  0.8

**C10H11N3O2 (±0.7 kcal/mol)**

isomer                               enthalpy above the lowest of these (kcal/mol)
CC(=O)Nc1nc2ccc(CO)cc2[nH]1          0.0
N#Cc1ccc([C@@](N)(O)CC(N)=O)cc1      5.5
COC(=O)c1ccc2nc(CN)[nH]c2c1          6.2
CN(C)c1ccc2nc(C(=O)O)[nH]c2c1        9.3
COC(=O)c1nc2ccc(CN)cc2[nH]1          13.1
CC(=O)N[C@@H]1C(=O)N[C@@H]1c1ccncc1  21.5
N#C[C@@](N)(CC(N)=O)Oc1ccccc1        22.8
CN(C)COC(=O)c1ccc(C#N)nc1            37.7
CC(C)(C)OC(=O)c1cnncc1C#N            48.7
C#Cc1nc(OC(C)=O)cc(N(C)C)n1          60.9
CC(=O)N[C@@H](C)c1cccc2nonc12        64.9
C=Cc1cnc2n[nH]c(OC)c2c1OC            76.4